Computed enthalpies of homolysis (gas phase, 298.15 K, ±2 kJ/mol):

**NS(=O)(=O)CSC1CCC1**

bond: radicals formed | enthalpy of homolysis (kJ/mol)
N-H: [NH]S(=O)(=O)CSC1CCC1 + hydrogen atom ([H]) | 453.6
C-H: NS(=O)(=O)CSC1C[CH]C1 + hydrogen atom ([H]) | 420.3
C-H: NS(=O)(=O)CSC1[CH]CC1 + hydrogen atom ([H]) | 418.5
C-H: NS(=O)(=O)CS[C]1CCC1 + hydrogen atom ([H]) | 397.2
C-H: NS(=O)(=O)[CH]SC1CCC1 + hydrogen atom ([H]) | 394.2
C-S: NS(=O)(=O)C[S] + [CH]1CCC1 | 327.1
N-S: amino radical ([NH2]) + O=[S](=O)CSC1CCC1 | 325.4
C-S: [CH2]S(N)(=O)=O + [S]C1CCC1 | 318.9
C-S: N[S](=O)=O + [CH2]SC1CCC1 | 283.0

**NS(=O)(=O)Cc1c(O)ncnc1CC(=O)O**

C-O: NS(=O)(=O)Cc1[c]ncnc1CC(=O)O + hydroxyl radical ([OH]) | 487.3
O-H: NS(=O)(=O)Cc1c(O)ncnc1CC([O])=O + hydrogen atom ([H]) | 462.1
C-C: [CH2]S(N)(=O)=O + O=C(O)Cc1[c]c(O)ncn1 | 459.7
C-O: NS(=O)(=O)Cc1c(O)ncnc1C[C]=O + hydroxyl radical ([OH]) | 457.6
C-H: NS(=O)(=O)Cc1c(O)n[c]nc1CC(=O)O + hydrogen atom ([H]) | 454.2
N-H: [NH]S(=O)(=O)Cc1c(O)ncnc1CC(=O)O + hydrogen atom ([H]) | 447.1
O-H: NS(=O)(=O)Cc1c([O])ncnc1CC(=O)O + hydrogen atom ([H]) | 424.9
C-C: NS(=O)(=O)Cc1[c]ncnc1O + [CH2]C(=O)O | 408.0
C-H: NS(=O)(=O)[CH]c1c(O)ncnc1CC(=O)O + hydrogen atom ([H]) | 398.0
C-H: NS(=O)(=O)Cc1c(O)ncnc1[CH]C(=O)O + hydrogen atom ([H]) | 374.6
C-C: [CH2]c1ncnc(O)c1CS(N)(=O)=O + O=[C]O | 348.5
N-S: amino radical ([NH2]) + O=C(O)Cc1ncnc(O)c1C[S](=O)=O | 325.7
C-S: N[S](=O)=O + [CH2]c1c(O)ncnc1CC(=O)O | 266.8

**NS(=O)(=O)c1[nH]nnc1C(=O)O**

N-H: NS(=O)(=O)C1=C(C(=O)O)N=N[N]1 + hydrogen atom ([H]) | 484.9
C-C: NS(=O)(=O)c1[c]nn[nH]1 + O=[C]O | 484.4
O-H: NS(=O)(=O)c1[nH]nnc1C([O])=O + hydrogen atom ([H]) | 477.7
C-O: NS(=O)(=O)c1[nH]nnc1[C]=O + hydroxyl radical ([OH]) | 470.9
N-H: [NH]S(=O)(=O)c1[nH]nnc1C(=O)O + hydrogen atom ([H]) | 463.1
C-S: N[S](=O)=O + O=C(O)c1[c][nH]nn1 | 388.8
N-S: amino radical ([NH2]) + O=C(O)c1nn[nH]c1[S](=O)=O | 357.9